Computed bonds broken and formed (isolated molecules, 298.15 K, bond dissociation enthalpies in kJ/mol, ±2 kJ/mol)

C=CCC(C=C)S(C)=O + O → C=CO + C=CCCS(C)=O; broken C-C in C=CCC(C=C)S(C)=O 416, O-H in O 496; formed C-O in C=CO 459, C-H in C=CCCS(C)=O 413; ΔH 912 - 872 = 40 kJ/mol